# Isomers, computed (isolated molecules, 298.15 K)

## C17H25ClN2O (±0.3 kcal/mol)

isomer,ΔH relative to the lowest isomer listed (kcal/mol)
CN(C)c1c(OC[C@]23CCCCC[C@H]2CC3)ccnc1Cl,0.0
CN(C)c1c(OC[C@]23CCCCC[C@@H]2CC3)ccnc1Cl,1.1

## C4H4BrF2NO (±0.4 kcal/mol)

isomer,ΔH relative to the lowest isomer listed (kcal/mol)
O=C1N[C@H](Br)[C@H]1C(F)F,0.0
O=C(CC(F)F)/N=C\Br,3.0
O=C(CBr)/N=C/C(F)F,9.7

## C8H9NO2S (±0.5 kcal/mol)

isomer,ΔH relative to the lowest isomer listed (kcal/mol)
Nc1ccccc1SCC(=O)O,0.0
O=C(O)[C@H](S)Cc1ccncc1,5.8
CSc1cnccc1OC(C)=O,15.3
COC(=O)c1cc(SC)ccn1,16.2
COC(=O)c1cnccc1SC,17.9
O=C(O)C/C=N/Cc1cccs1,20.9
C=CCN(C(=O)O)c1cccs1,22.2
O=C1N[C@H](CO)[C@@H]1c1cccs1,29.6
CC#C[C@H]1C(=O)NC(=O)[C@@H]1SC,33.9
N=C(Cc1cccs1)OCC=O,35.3
CO[C@](O)(C#N)Cc1cccs1,36.7
O=N[C@H](Cc1cccs1)[C@H]1CO1,102.2

## C6H9ClOS2 (±0.2 kcal/mol)

isomer,ΔH relative to the lowest isomer listed (kcal/mol)
C=C[C@H](S/C=C\Cl)[S@@](C)=O,0.0
C=C[C@H](S/C=C\Cl)[S@](C)=O,0.1
C=C[C@H](S/C=C/Cl)[S@@](C)=O,1.2
C=C[C@H](S/C=C/Cl)[S@](C)=O,1.5

## C12H12O2 (±0.2 kcal/mol)

isomer,ΔH relative to the lowest isomer listed (kcal/mol)
C(=C\[C@H]1CO1)/c1cccc([C@H]2CO2)c1,0.0
C(=C\[C@H]1CO1)/c1cccc([C@@H]2CO2)c1,0.5
C(=C/[C@H]1CO1)/c1cccc([C@@H]2CO2)c1,1.7
C(=C/[C@H]1CO1)/c1cccc([C@H]2CO2)c1,2.2

## C14H19NO (±0.7 kcal/mol)

isomer,ΔH relative to the lowest isomer listed (kcal/mol)
CC(C)N1CC[C@H](c2ccccc2)CC1=O,0.0
NC[C@H]1CCC(=O)[C@@H](Cc2ccccc2)C1,9.5
CC(=O)[C@H]1CCC[C@@H](Cc2ccccc2)N1,10.1
COc1ccc([C@H]2C=CCC[C@@H]2CN)cc1,32.1
C=CCC/N=C(\Cc1ccc(C)cc1)OC,38.0
c1ccc(C[C@H]2CN(C3CC3)CCO2)cc1,47.1
c1ccc(CN2CCO[C@H](C3CC3)C2)cc1,48.2
COc1ccc(/C=C/[C@H]2C[C@H]2N(C)C)cc1,64.0